**Conformers (computed, gas phase, atoms numbered as in the SMILES, hydrogens last, ±0.4 kJ/mol)**

C(=N\c1nnco1)/C1CCCC1

conformer	shape	ΔE (kJ/mol)
1	C1-N2-C3-N4 -28°; N2-C1-C8-C9 126°	0.0
2	C1-N2-C3-N4 26°; N2-C1-C8-C9 -12°	0.9
3	C1-N2-C3-N4 25°; N2-C1-C8-C9 6°	1.4
4	C1-N2-C3-N4 -7°; N2-C1-C8-C9 4°	2.1
5	C1-N2-C3-N4 179°; N2-C1-C8-C9 119°	6.8

C(=N/c1nncs1)/N1CCC[C@@H]2CCO[C@H]21

conformer	shape	ΔE (kJ/mol)
1	C1-N2-C3-N4 -51°; N2-C1-N8-C9 -5°	0.0
2	C1-N2-C3-N4 50°; N2-C1-N8-C9 0°	4.5
3	C1-N2-C3-N4 -47°; N2-C1-N8-C9 144°	7.1

C(=N\c1nncs1)/N1CCC[C@@H]2CCO[C@H]21

conformer	shape	ΔE (kJ/mol)
1	C1-N2-C3-N4 -20°; N2-C1-N8-C9 -6°	0.0
2	C1-N2-C3-N4 -26°; N2-C1-N8-C9 -7°	11.4
3	C1-N2-C3-N4 24°; N2-C1-N8-C9 -2°	12.5
4	C1-N2-C3-N4 -20°; N2-C1-N8-C9 162°	20.1
5	C1-N2-C3-N4 -8°; N2-C1-N8-C9 -149°	20.3

C(=N/c1nncs1)/c1ccccc1NCc1ccccc1

conformer	shape	ΔE (kJ/mol)
1	C1-N2-C3-N4 82°; N2-C1-C8-C9 105°; C12-C13-N14-C15 -14°; C13-N14-C15-C16 -172°; N14-C15-C16-C17 -97°; hydrogen bond N14-H···N4 2.17 Å	0.0
2	C1-N2-C3-N4 41°; N2-C1-C8-C9 -141°; C12-C13-N14-C15 22°; C13-N14-C15-C16 165°; N14-C15-C16-C17 54°	0.6
3	C1-N2-C3-N4 112°; N2-C1-C8-C9 -42°; C12-C13-N14-C15 9°; C13-N14-C15-C16 -75°; N14-C15-C16-C17 151°	5.3

C(=N\c1nncs1)/c1cnccn1

conformer	shape	ΔE (kJ/mol)
1	C1-N2-C3-N4 0°; N2-C1-C8-C9 0°	0.0
2	C1-N2-C3-N4 -1°; N2-C1-C8-C9 -180°	13.2

C(=N/c1nnnc2ncnnc12)/c1ccccn1

conformer	shape	ΔE (kJ/mol)
1	C1-N2-C3-N4 94°; N2-C1-C13-C14 -172°	0.0
2	C1-N2-C3-N4 -98°; N2-C1-C13-C14 176°	0.0
3	C1-N2-C3-N4 108°; N2-C1-C13-C14 -27°	9.6
4	C1-N2-C3-N4 109°; N2-C1-C13-C14 -27°	9.6